Geometry and vibrations (computed, gas phase, Å, at the energy minimum):

C=C/C=C\CC(=O)OC, C7H10O2:

Harmonic vibrations (cm^-1): 20, 31, 120, 126, 151, 176, 204, 301, 347, 372, 456, 565, 609, 646, 741, 796, 918, 922, 927, 957, 989, 1016, 1027, 1069, 1177, 1186, 1209, 1226, 1234, 1276, 1326, 1367, 1408, 1454, 1478, 1482, 1497, 1509, 1644, 1706, 1801, 3030, 3067, 3117, 3148, 3149, 3155, 3172, 3180, 3193, 3245
Zero-point energy: 4.273 eV
Entropy at 298.15 K (vibrations below 60 cm^-1 counted as 60): 416.8 J/(mol K)
Rotational constants (GHz): 5.038, 0.618, 0.569

19
C7H10O2
H -0.054 0.711 0.726
H -0.656 -1.380 -1.447
H 1.667 -1.708 3.924
C 1.488 -2.075 2.921
H -0.803 0.419 -2.985
C -0.471 -0.244 0.416
O 0.701 -2.360 0.443
C -0.695 0.654 -1.933
H -1.447 -0.322 0.906
C 0.378 -1.345 1.003
C -0.657 2.069 -1.601
C -0.759 3.033 -2.525
H -0.875 2.788 -3.573
H 2.425 -2.229 2.394
H 0.937 -3.011 2.946
O 0.714 -1.059 2.272
H -0.548 2.350 -0.562
C -0.614 -0.368 -1.068
H -0.731 4.078 -2.257

CC(=O)Cc1cccc(C(F)F)c1, C10H10F2O:

Harmonic vibrations (cm^-1): 21, 23, 39, 88, 121, 153, 164, 231, 290, 342, 382, 434, 457, 490, 502, 546, 557, 630, 700, 708, 766, 818, 837, 887, 918, 938, 965, 1006, 1017, 1027, 1047, 1098, 1117, 1133, 1164, 1190, 1198, 1255, 1282, 1303, 1324, 1349, 1393, 1396, 1406, 1471, 1480, 1483, 1487, 1527, 1640, 1660, 1775, 3043, 3059, 3085, 3113, 3123, 3167, 3181, 3188, 3198, 3212
Zero-point energy: 4.873 eV
Entropy at 298.15 K (vibrations below 60 cm^-1 counted as 60): 464.9 J/(mol K)
Rotational constants (GHz): 1.520, 0.425, 0.364

23
C10H10F2O
O 2.635 2.001 -1.520
C -2.179 -2.018 1.330
F -2.362 -2.046 2.676
H 0.785 -0.434 -2.328
C 2.190 0.885 -1.375
H -3.151 -2.188 0.867
H -2.445 0.415 2.480
C -1.244 1.640 1.182
C -0.417 1.667 0.067
H 2.373 -0.699 0.057
C 2.973 -0.218 -0.715
H 3.215 -0.979 -1.459
C 0.782 0.536 -1.831
C -1.537 -0.729 0.910
H -0.502 -1.619 -0.743
C -1.809 0.442 1.607
C -0.710 -0.701 -0.210
H -1.447 2.552 1.724
H 0.465 1.300 -2.538
H 3.889 0.177 -0.289
F -1.388 -3.075 1.007
C -0.145 0.495 -0.641
H 0.029 2.598 -0.258

C[Si](C)(C)[C@@H](c1ccccc1)c1ccncc1, C15H19NSi:

Harmonic vibrations (cm^-1): 25, 30, 44, 69, 80, 110, 149, 158, 175, 176, 189, 210, 222, 235, 245, 255, 282, 321, 387, 416, 496, 526, 585, 613, 627, 640, 677, 683, 688, 702, 705, 716, 753, 758, 766, 784, 826, 852, 859, 864, 866, 878, 883, 893, 939, 979, 990, 1003, 1006, 1010, 1019, 1052, 1092, 1097, 1111, 1144, 1173, 1203, 1208, 1218, 1246, 1266, 1286, 1288, 1289, 1296, 1334, 1364, 1380, 1446, 1458, 1460, 1462, 1469, 1473, 1478, 1486, 1529, 1531, 1601, 1628, 1640, 1651, 3011, 3026, 3027, 3029, 3106, 3107, 3109, 3116, 3117, 3121, 3166, 3169, 3170, 3181, 3186, 3191, 3199, 3208, 3211
Zero-point energy: 8.132 eV
Entropy at 298.15 K (vibrations below 60 cm^-1 counted as 60): 565.4 J/(mol K)
Rotational constants (GHz): 0.541, 0.353, 0.264

36
C15H19NSi
H 2.396 -1.332 0.078
H 2.043 -2.953 -0.511
C 1.051 1.873 -1.801
H -2.801 1.364 0.024
C -1.118 0.330 0.857
H 3.341 2.722 1.084
H -0.155 -0.988 -3.412
C -0.377 0.298 -0.458
H -4.073 1.435 2.129
N 2.955 3.038 -0.909
H 2.351 3.204 -2.867
H 1.335 -2.405 1.001
C -3.099 0.968 2.109
C 1.613 -2.088 -0.003
H -0.890 -0.626 4.113
C 2.679 2.467 0.265
H -1.642 -2.626 0.252
C -1.313 -0.186 3.221
C -2.379 0.926 0.920
H -1.072 -3.597 -1.109
C 0.652 -1.377 -2.790
C -0.600 -0.231 2.028
C 0.770 1.269 -0.574
H 1.464 1.189 1.471
C 2.134 2.732 -1.917
H 0.426 1.680 -2.663
C -1.317 -2.583 -0.787
Si 0.157 -1.458 -0.991
H 0.367 -0.714 2.012
C 1.621 1.592 0.482
C -2.566 0.414 3.267
H -3.122 0.447 4.193
H -2.160 -2.238 -1.387
H 0.899 -2.376 -3.154
H -1.097 0.574 -1.237
H 1.527 -0.743 -2.937

FC(F)(F)O[C@@H]1CSCC[C@@H]1OCCC[C@H]1CCCCS1, C14H23F3O2S2:

Harmonic vibrations (cm^-1): 12, 19, 32, 39, 49, 62, 70, 97, 123, 142, 180, 198, 214, 220, 253, 262, 273, 291, 298, 306, 348, 362, 382, 411, 428, 459, 462, 473, 493, 539, 556, 629, 632, 659, 677, 693, 699, 716, 787, 788, 810, 818, 829, 868, 883, 890, 917, 933, 947, 951, 958, 975, 998, 1008, 1043, 1058, 1069, 1083, 1091, 1096, 1107, 1113, 1131, 1144, 1159, 1172, 1180, 1186, 1213, 1225, 1239, 1248, 1264, 1272, 1274, 1278, 1294, 1313, 1319, 1326, 1331, 1341, 1353, 1367, 1371, 1378, 1383, 1388, 1389, 1401, 1404, 1414, 1443, 1467, 1473, 1473, 1478, 1479, 1483, 1488, 1496, 1506, 1532, 3003, 3021, 3026, 3028, 3032, 3036, 3038, 3041, 3044, 3056, 3065, 3069, 3071, 3072, 3077, 3085, 3087, 3094, 3096, 3100, 3104, 3124, 3135
Zero-point energy: 10.003 eV
Entropy at 298.15 K (vibrations below 60 cm^-1 counted as 60): 634.5 J/(mol K)
Rotational constants (GHz): 0.315, 0.175, 0.148

44
C14H23F3O2S2
O 1.715 0.206 0.187
H -0.170 -0.393 1.827
C -0.022 2.374 -0.827
C -1.719 1.008 -2.215
H -2.439 -0.901 -1.545
S -2.655 3.233 -0.890
C 1.491 0.334 -1.214
C 1.076 -1.964 1.069
H 3.627 -1.744 2.069
H 0.658 -0.300 -1.520
H -4.247 0.744 -1.071
H -0.894 0.542 -2.760
H 2.725 -1.545 -0.219
H 0.169 3.408 -0.540
F -0.713 -4.044 0.751
H -2.344 1.845 1.050
C -2.201 0.071 -1.111
C 3.192 -0.797 1.746
C -1.273 2.380 -1.709
H -2.526 1.157 -2.935
C 2.208 -1.051 0.610
C 2.534 -0.106 2.931
C 0.236 -1.345 2.167
S 1.221 -1.112 3.661
O 0.226 -2.205 -0.084
C -3.128 1.952 0.297
H -1.069 3.015 -2.575
H 1.159 1.924 -2.589
F -0.927 -3.529 -1.333
C 1.228 1.797 -1.505
H 1.498 -2.911 1.408
H 2.385 0.001 -1.752
H 2.126 0.859 2.634
C -0.105 -3.479 -0.300
H 3.994 -0.168 1.356
H -3.736 -0.099 0.389
H -0.584 -2.009 2.432
H -4.012 2.345 0.798
H -0.210 1.834 0.102
H -1.395 -0.107 -0.395
H 3.254 0.058 3.731
C -3.418 0.617 -0.372
F 0.959 -4.247 -0.576
H 2.106 2.355 -1.179

FC(F)(F)O[C@@H]1CSCC[C@H]1OCCC[C@@H]1CCCCS1, C14H23F3O2S2:

Harmonic vibrations (cm^-1): 9, 16, 19, 29, 49, 58, 73, 87, 105, 130, 171, 182, 190, 212, 221, 246, 268, 297, 316, 343, 360, 374, 378, 407, 414, 466, 467, 490, 534, 548, 569, 632, 633, 651, 658, 688, 702, 707, 747, 780, 813, 826, 837, 858, 883, 905, 916, 924, 944, 955, 971, 987, 995, 1013, 1043, 1049, 1070, 1080, 1090, 1097, 1112, 1127, 1136, 1157, 1158, 1171, 1180, 1192, 1201, 1218, 1249, 1256, 1266, 1278, 1280, 1296, 1306, 1307, 1318, 1329, 1330, 1342, 1347, 1362, 1376, 1377, 1390, 1392, 1399, 1402, 1411, 1420, 1438, 1457, 1470, 1471, 1478, 1481, 1484, 1489, 1501, 1502, 1523, 2988, 3017, 3021, 3023, 3025, 3028, 3031, 3038, 3040, 3043, 3049, 3059, 3064, 3067, 3071, 3074, 3074, 3083, 3093, 3103, 3104, 3121, 3128
Zero-point energy: 9.993 eV
Entropy at 298.15 K (vibrations below 60 cm^-1 counted as 60): 642.1 J/(mol K)
Rotational constants (GHz): 0.508, 0.092, 0.084

44
C14H23F3O2S2
H -4.552 3.567 0.788
C 1.702 -2.680 0.852
H 3.438 -2.332 -2.744
C -0.635 -0.636 -1.007
C -3.080 3.828 2.360
C -0.637 3.647 1.695
S -2.501 3.579 -0.341
O 0.594 -0.970 -0.377
C -0.910 3.006 0.334
F 0.102 -4.564 -3.128
C 2.953 -2.013 -1.824
H -3.059 4.913 2.236
H 1.100 -2.423 1.725
H -1.686 1.129 -1.561
S 4.099 -2.381 -0.480
H -1.462 -1.087 -0.446
H 2.780 -0.938 -1.877
H -0.578 4.729 1.564
H -0.665 -1.036 -2.026
H -1.603 1.046 0.934
H 1.901 -3.751 0.874
C -0.766 0.868 -1.034
C -1.692 3.332 2.752
H -1.731 2.254 2.930
O 1.759 -4.136 -1.705
C 0.880 -2.357 -0.385
C -0.785 1.484 0.357
F 1.631 -6.028 -2.729
H -1.394 3.790 3.696
H 0.342 3.307 2.043
C 1.402 -4.734 -2.842
H 3.572 -2.152 1.796
C 3.017 -1.915 0.890
H 0.065 1.283 -1.610
H 2.839 -0.840 0.868
H 0.975 -2.402 -2.525
H -3.791 3.602 3.157
F 2.079 -4.276 -3.905
C -3.568 3.193 1.067
H -0.050 -2.934 -0.361
H -3.648 2.110 1.179
H 0.139 1.224 0.879
C 1.607 -2.700 -1.687
H -0.183 3.397 -0.382